Conformers, computed (gas phase, atoms numbered as in the SMILES, hydrogens last, ±0.4 kJ/mol)

O=CC(=O)CC(=O)C(F)F

conformer: shape | energy above the lowest (kJ/mol)
- 1: O1-C2-C3-O4 -170°; C2-C3-C5-C6 67°; C3-C5-C6-O7 9°; C5-C6-C8-F9 57° | 0.00
- 2: O1-C2-C3-O4 -179°; C2-C3-C5-C6 178°; C3-C5-C6-O7 117°; C5-C6-C8-F9 -139° | 3.77
- 3: O1-C2-C3-O4 172°; C2-C3-C5-C6 25°; C3-C5-C6-O7 -123°; C5-C6-C8-F9 -19° | 4.47

O=CC(=O)CC(=O)CCO

- 1: O1-C2-C3-O4 -166°; C2-C3-C5-C6 60°; C3-C5-C6-O7 20°; C5-C6-C8-C9 92°; C6-C8-C9-O10 -64°; hydrogen bond O10-H···O1 2.04 Å | 0.00
- 2: O1-C2-C3-O4 -170°; C2-C3-C5-C6 62°; C3-C5-C6-O7 23°; C5-C6-C8-C9 -177°; C6-C8-C9-O10 63°; hydrogen bond O10-H···O7 2.24 Å | 1.45
- 3: O1-C2-C3-O4 169°; C2-C3-C5-C6 -67°; C3-C5-C6-O7 -13°; C5-C6-C8-C9 170°; C6-C8-C9-O10 66°; hydrogen bond O10-H···O7 2.19 Å | 2.16
- 4: O1-C2-C3-O4 -167°; C2-C3-C5-C6 68°; C3-C5-C6-O7 8°; C5-C6-C8-C9 -172°; C6-C8-C9-O10 -65°; hydrogen bond O10-H···O7 2.20 Å | 2.18
- 5: O1-C2-C3-O4 178°; C2-C3-C5-C6 -175°; C3-C5-C6-O7 101°; C5-C6-C8-C9 172°; C6-C8-C9-O10 64°; hydrogen bond O10-H···O7 2.17 Å | 5.81

O=CC(=O)CC(=O)CO

- 1: O1-C2-C3-O4 172°; C2-C3-C5-C6 -59°; C3-C5-C6-O7 -30°; C5-C6-C8-O9 174°; C6-C8-O9-H15 8°; hydrogen bond O9-H···O7 2.07 Å | 0.00
- 2: O1-C2-C3-O4 177°; C2-C3-C5-C6 -173°; C3-C5-C6-O7 96°; C5-C6-C8-O9 178°; C6-C8-O9-H15 0°; hydrogen bond O9-H···O7 2.05 Å | 5.00
- 3: O1-C2-C3-O4 177°; C2-C3-C5-C6 -54°; C3-C5-C6-O7 -54°; C5-C6-C8-O9 -28°; C6-C8-O9-H15 -61°; hydrogen bond O9-H···O1 2.17 Å | 5.31

O=CC(=O)CC(=O)F

- 1: O1-C2-C3-O4 -167°; C2-C3-C5-C6 69°; C3-C5-C6-O7 4° | 0.00
- 2: O1-C2-C3-O4 -179°; C2-C3-C5-C6 -176°; C3-C5-C6-O7 -106° | 2.93
- 3: O1-C2-C3-O4 176°; C2-C3-C5-C6 -52°; C3-C5-C6-O7 147° | 4.25